Computed tautomeric equilibria (isolated molecules, 298.15 K, ±1.9 kJ/mol)

tautomer A: tautomer B | ΔH (A to B) (kJ/mol) | ΔG (A to B) (kJ/mol)
O=C(CO)CC(=O)CF: O=C(C=C(O)CO)CF | -4.1 | -1.8
O=C(CO)CC(=O)CF: O=CC(O)C=C(O)CF | 38.5 | 41.9
O=C(CO)CC(=O)CF: OC=C(O)C=C(O)CF | 49.9 | 52.5
O=C(CO)CC(=O)CF: O=C(C=C(O)CF)CO | -14.5 | -10.9
O=C(CO)CC(=O)OC(F)(F)F: O=CC(O)C=C(O)OC(F)(F)F | 104.3 | 104.6
O=C(CO)CC(=O)OC(F)(F)F: O=C(CC(O)=CO)OC(F)(F)F | 21.9 | 24.8
O=C(CO)CC(=O)OC(F)(F)F: O=C(C=C(O)OC(F)(F)F)CO | 22.6 | 26.9
O=C(CO)CC(=O)OC(F)(F)F: O=C(C=C(O)CO)OC(F)(F)F | -5.7 | -2.5
O=C(Cl)CC(=O)C(F)(F)F: O=C(C=C(O)Cl)C(F)(F)F | 10.9 | 15.9
O=C(Cl)CC(=O)C(F)(F)F: O=C(Cl)C=C(O)C(F)(F)F | -16.6 | -11.8